Computed bond strengths of CNC(=O)CCCO (isolated molecules, 298.15 K, some bonds left out, from a machine-learned potential, ±0.02 eV)

| bond | radicals formed | bond dissociation enthalpy (eV) |
| --- | --- | --- |
| C-N | [CH3] + [NH]C(=O)CCCO | 4.179 |
| C-N | C[NH] + O=[C]CCCO | 4.245 |
| C-C | CN[C]=O + [CH2]CCO | 3.907 |
| C-C | [CH2]C(=O)NC + [CH2]CO | 3.840 |
| C-C | [CH2]CC(=O)NC + [CH2]O | 3.845 |
| C-O | [CH2]CCC(=O)NC + [OH] | 4.185 |
| C-H | [CH2]NC(=O)CCCO + [H] | 4.068 |
| C-H | CNC(=O)[CH]CCO + [H] | 4.063 |
| C-H | CNC(=O)C[CH]CO + [H] | 4.289 |
| C-H | CNC(=O)CC[CH]O + [H] | 4.001 |
| O-H | CNC(=O)CCC[O] + [H] | 4.581 |